**Computed torsional profiles (gas phase, the rest relaxed at each angle, atoms numbered as in the SMILES, hydrogens last, from a machine-learned potential, ±0.004 eV)**

Br[C@@H]1CC[C@@H]1C1CC1:

C4-C5-C6-C7 angle (degrees)  energy (eV)
0                            0.230
60                           0.064
120                          0.100
180                          0.018
240                          0.222
300                          0.159

CC(=O)CO:

C1-C2-C4-O5 angle (degrees)  energy (eV)
0                            0.181
60                           0.206
120                          0.185
180                          0.000
240                          0.185
300                          0.206

CC(=O)OC(F)(F)F:

C2-O4-C5-F6 angle (degrees)  energy (eV)
0                            0.190
60                           0.000
120                          0.189
180                          0.000
240                          0.189
300                          0.000